**Calculated effects of one substituent (isolated molecules, 298.15 K, ±2 kJ/mol)**

**Addition of bromine to the C=C bond with BrBr**

| substituent | molecule | product | reaction enthalpy (kJ/mol) |
| --- | --- | --- | --- |
| phenyl | CC(=O)C1=CC(c2ccccc2)C1 | CC(=O)C1(Br)CC(c2ccccc2)C1Br | -133 |
| acetamido | CC(=O)NC1C=C(C(C)=O)C1 | CC(=O)NC1CC(Br)(C(C)=O)C1Br | -132 |
| acetyl | CC(=O)C1=CC(C(C)=O)C1 | CC(=O)C1CC(Br)(C(C)=O)C1Br | -132 |
| H | CC(=O)C1=CCC1 | CC(=O)C1(Br)CCC1Br | -128 |
| carboxymethyl | CC(=O)C1=CC(CC(=O)O)C1 | CC(=O)C1(Br)CC(CC(=O)O)C1Br | -128 |
| dihydroxyboryl | CC(=O)C1=CC(B(O)O)C1 | CC(=O)C1(Br)CC(B(O)O)C1Br | -127 |

**Bond dissociation enthalpy**

| substituent | molecule | product | bond dissociation enthalpy (kJ/mol) |
| --- | --- | --- | --- |
| amino | CN(CN)C(=O)CCl | [CH2]N(CN)C(=O)CCl + [H] | 386 |
| ethyl | CCCN(C)C(=O)CCl | [CH2]N(CCC)C(=O)CCl + [H] | 387 |
| isopropyl | CC(C)CN(C)C(=O)CCl | [CH2]N(CC(C)C)C(=O)CCl + [H] | 387 |
| methyl | CCN(C)C(=O)CCl | [CH2]N(CC)C(=O)CCl + [H] | 387 |
| H | CN(C)C(=O)CCl | [CH2]N(C)C(=O)CCl + [H] | 389 |
| dimethylamino | CN(C)CN(C)C(=O)CCl | [CH2]N(CN(C)C)C(=O)CCl + [H] | 389 |
| aminomethyl | CN(CCN)C(=O)CCl | [CH2]N(CCN)C(=O)CCl + [H] | 389 |
| hydroxy | CN(CO)C(=O)CCl | [CH2]N(CO)C(=O)CCl + [H] | 390 |
| 4-aminophenyl | CN(Cc1ccc(N)cc1)C(=O)CCl | [CH2]N(Cc1ccc(N)cc1)C(=O)CCl + [H] | 390 |
| hydroxymethyl | CN(CCO)C(=O)CCl | [CH2]N(CCO)C(=O)CCl + [H] | 391 |
| vinyl | C=CCN(C)C(=O)CCl | [CH2]N(CC=C)C(=O)CCl + [H] | 391 |
| phenyl | CN(Cc1ccccc1)C(=O)CCl | [CH2]N(Cc1ccccc1)C(=O)CCl + [H] | 391 |
| benzyl | CN(CCc1ccccc1)C(=O)CCl | [CH2]N(CCc1ccccc1)C(=O)CCl + [H] | 391 |
| acetyl | CC(=O)CN(C)C(=O)CCl | [CH2]N(CC(C)=O)C(=O)CCl + [H] | 392 |
| acetamido | CC(=O)NCN(C)C(=O)CCl | [CH2]N(CNC(C)=O)C(=O)CCl + [H] | 392 |
| methoxy | COCN(C)C(=O)CCl | [CH2]N(COC)C(=O)CCl + [H] | 392 |
| tert-butyl | CN(CC(C)(C)C)C(=O)CCl | [CH2]N(CC(C)(C)C)C(=O)CCl + [H] | 392 |
| carbamoyl | CN(CC(N)=O)C(=O)CCl | [CH2]N(CC(N)=O)C(=O)CCl + [H] | 393 |
| ethynyl | C#CCN(C)C(=O)CCl | C#CCN([CH2])C(=O)CCl + [H] | 393 |
| mercapto | CN(CS)C(=O)CCl | [CH2]N(CS)C(=O)CCl + [H] | 393 |
| cyclopropyl | CN(CC1CC1)C(=O)CCl | [CH2]N(CC1CC1)C(=O)CCl + [H] | 394 |
| trifluoromethyl | CN(CC(F)(F)F)C(=O)CCl | [CH2]N(CC(F)(F)F)C(=O)CCl + [H] | 394 |
| methylthio | CSCN(C)C(=O)CCl | [CH2]N(CSC)C(=O)CCl + [H] | 395 |
| cyano | CN(CC#N)C(=O)CCl | [CH2]N(CC#N)C(=O)CCl + [H] | 395 |
| formyl | CN(CC=O)C(=O)CCl | [CH2]N(CC=O)C(=O)CCl + [H] | 396 |
| acetoxy | CC(=O)OCN(C)C(=O)CCl | [CH2]N(COC(C)=O)C(=O)CCl + [H] | 397 |
| methoxycarbonyl | COC(=O)CN(C)C(=O)CCl | [CH2]N(CC(=O)OC)C(=O)CCl + [H] | 397 |
| carboxy | CN(CC(=O)O)C(=O)CCl | [CH2]N(CC(=O)O)C(=O)CCl + [H] | 398 |
| fluoro | CN(CF)C(=O)CCl | [CH2]N(CF)C(=O)CCl + [H] | 399 |
| methylsulfonyl | CN(CS(C)(=O)=O)C(=O)CCl | [CH2]N(CS(C)(=O)=O)C(=O)CCl + [H] | 399 |
| chloro | CN(CCl)C(=O)CCl | [CH2]N(CCl)C(=O)CCl + [H] | 400 |
| bromo | CN(CBr)C(=O)CCl | [CH2]N(CBr)C(=O)CCl + [H] | 400 |
| nitro | CN(C[N+](=O)[O-])C(=O)CCl | [CH2]N(C[N+](=O)[O-])C(=O)CCl + [H] | 401 |

| substituent | molecule | product | bond dissociation enthalpy (kJ/mol) |
| --- | --- | --- | --- |
| acetamido | CSCCc1cccc(NC(C)=O)c1 | CSC[CH]c1cccc(NC(C)=O)c1 + [H] | 362 |
| benzyl | CSCCc1cccc(Cc2ccccc2)c1 | CSC[CH]c1cccc(Cc2ccccc2)c1 + [H] | 364 |
| hydroxymethyl | CSCCc1cccc(CO)c1 | CSC[CH]c1cccc(CO)c1 + [H] | 364 |
| ethyl | CCc1cccc(CCSC)c1 | CCc1cccc([CH]CSC)c1 + [H] | 364 |
| H | CSCCc1ccccc1 | CSC[CH]c1ccccc1 + [H] | 364 |
| chloro | CSCCc1cccc(Cl)c1 | CSC[CH]c1cccc(Cl)c1 + [H] | 364 |
| methylsulfonyl | CSCCc1cccc(S(C)(=O)=O)c1 | CSC[CH]c1cccc(S(C)(=O)=O)c1 + [H] | 365 |
| fluoro | CSCCc1cccc(F)c1 | CSC[CH]c1cccc(F)c1 + [H] | 365 |
| vinyl | C=Cc1cccc(CCSC)c1 | C=Cc1cccc([CH]CSC)c1 + [H] | 365 |
| carboxy | CSCCc1cccc(C(=O)O)c1 | CSC[CH]c1cccc(C(=O)O)c1 + [H] | 365 |
| nitro | CSCCc1cccc([N+](=O)[O-])c1 | CSC[CH]c1cccc([N+](=O)[O-])c1 + [H] | 365 |
| methylthio | CSCCc1cccc(SC)c1 | CSC[CH]c1cccc(SC)c1 + [H] | 365 |
| hydroxy | CSCCc1cccc(O)c1 | CSC[CH]c1cccc(O)c1 + [H] | 365 |
| tert-butyl | CSCCc1cccc(C(C)(C)C)c1 | CSC[CH]c1cccc(C(C)(C)C)c1 + [H] | 365 |
| bromo | CSCCc1cccc(Br)c1 | CSC[CH]c1cccc(Br)c1 + [H] | 365 |
| amino | CSCCc1cccc(N)c1 | CSC[CH]c1cccc(N)c1 + [H] | 365 |
| methoxycarbonyl | COC(=O)c1cccc(CCSC)c1 | COC(=O)c1cccc([CH]CSC)c1 + [H] | 365 |
| trifluoromethyl | CSCCc1cccc(C(F)(F)F)c1 | CSC[CH]c1cccc(C(F)(F)F)c1 + [H] | 366 |
| mercapto | CSCCc1cccc(S)c1 | CSC[CH]c1cccc(S)c1 + [H] | 366 |
| cyano | CSCCc1cccc(C#N)c1 | CSC[CH]c1cccc(C#N)c1 + [H] | 366 |
| aminomethyl | CSCCc1cccc(CN)c1 | CSC[CH]c1cccc(CN)c1 + [H] | 366 |
| phenyl | CSCCc1cccc(-c2ccccc2)c1 | CSC[CH]c1cccc(-c2ccccc2)c1 + [H] | 366 |
| acetyl | CSCCc1cccc(C(C)=O)c1 | CSC[CH]c1cccc(C(C)=O)c1 + [H] | 366 |
| dimethylamino | CSCCc1cccc(N(C)C)c1 | CSC[CH]c1cccc(N(C)C)c1 + [H] | 366 |
| methoxy | COc1cccc(CCSC)c1 | COc1cccc([CH]CSC)c1 + [H] | 366 |
| cyclopropyl | CSCCc1cccc(C2CC2)c1 | CSC[CH]c1cccc(C2CC2)c1 + [H] | 366 |
| isopropyl | CSCCc1cccc(C(C)C)c1 | CSC[CH]c1cccc(C(C)C)c1 + [H] | 367 |
| formyl | CSCCc1cccc(C=O)c1 | CSC[CH]c1cccc(C=O)c1 + [H] | 367 |
| carbamoyl | CSCCc1cccc(C(N)=O)c1 | CSC[CH]c1cccc(C(N)=O)c1 + [H] | 367 |
| methyl | CSCCc1cccc(C)c1 | CSC[CH]c1cccc(C)c1 + [H] | 368 |
| acetoxy | CSCCc1cccc(OC(C)=O)c1 | CSC[CH]c1cccc(OC(C)=O)c1 + [H] | 368 |
| ethynyl | C#Cc1cccc(CCSC)c1 | C#Cc1cccc([CH]CSC)c1 + [H] | 369 |